# Calculated conformers (isolated molecules, atoms numbered as in the SMILES, hydrogens last, from a machine-learned potential, ±0.1 kcal/mol)

## O=C(c1nnsn1)[C@]12C[C@@H](CO)[C@]13CCC[C@H](F)C[C@H]3CS2

| conformer | shape | energy above the lowest (kcal/mol) |
| --- | --- | --- |
| 1 | O1-C2-C3-N4 140°; O1-C2-C8-C9 1°; C9-C10-C11-O12 -177°; C10-C11-O12-H28 173° | 0.00 |
| 2 | O1-C2-C3-N4 -43°; O1-C2-C8-C9 1°; C9-C10-C11-O12 -180°; C10-C11-O12-H28 170° | 0.41 |
| 3 | O1-C2-C3-N4 -41°; O1-C2-C8-C9 -1°; C9-C10-C11-O12 -76°; C10-C11-O12-H28 65° | 1.08 |
| 4 | O1-C2-C3-N4 -12°; O1-C2-C8-C9 132°; C9-C10-C11-O12 -179°; C10-C11-O12-H28 172° | 1.89 |
| 5 | O1-C2-C3-N4 -3°; O1-C2-C8-C9 122°; C9-C10-C11-O12 170°; C10-C11-O12-H28 73° | 2.73 |

## O=C(c1nonc1C(F)F)n1ncnn1

| conformer | shape | energy above the lowest (kcal/mol) |
| --- | --- | --- |
| 1 | O1-C2-C3-N4 -45°; N6-C7-C8-F9 30°; O1-C2-N11-N12 -5° | 0.00 |
| 2 | O1-C2-C3-N4 47°; N6-C7-C8-F9 -149°; O1-C2-N11-N12 -174° | 0.96 |
| 3 | O1-C2-C3-N4 -146°; N6-C7-C8-F9 -121°; O1-C2-N11-N12 14° | 1.08 |
| 4 | O1-C2-C3-N4 148°; N6-C7-C8-F9 3°; O1-C2-N11-N12 161° | 1.39 |
| 5 | O1-C2-C3-N4 44°; N6-C7-C8-F9 58°; O1-C2-N11-N12 3° | 3.53 |

## O=C(c1nonc1Cl)N(C(F)(F)F)C(F)(F)F

| conformer | shape | energy above the lowest (kcal/mol) |
| --- | --- | --- |
| 1 | O1-C2-C3-N4 -141°; O1-C2-N9-C10 -142°; C2-N9-C10-F11 9°; C2-N9-C14-F15 43° | 0.00 |
| 2 | O1-C2-C3-N4 48°; O1-C2-N9-C10 13°; C2-N9-C10-F11 51°; C2-N9-C14-F15 114° | 1.83 |

## O=C(c1onc2cnnc(CCO)c12)C(F)(F)F

| conformer | shape | energy above the lowest (kcal/mol) |
| --- | --- | --- |
| 1 | O1-C2-C3-O4 -180°; N9-C10-C11-C12 5°; C10-C11-C12-O13 -65°; C11-C12-O13-H24 70°; O1-C2-C15-F16 120°; hydrogen bond O13-H···N9 2.16 Å | 0.00 |
| 2 | O1-C2-C3-O4 -148°; N9-C10-C11-C12 -96°; C10-C11-C12-O13 -61°; C11-C12-O13-H24 176°; O1-C2-C15-F16 -12° | 0.78 |
| 3 | O1-C2-C3-O4 -174°; N9-C10-C11-C12 89°; C10-C11-C12-O13 60°; C11-C12-O13-H24 64°; O1-C2-C15-F16 -123°; hydrogen bond O13-H···O1 2.18 Å | 1.02 |
| 4 | O1-C2-C3-O4 -177°; N9-C10-C11-C12 -102°; C10-C11-C12-O13 50°; C11-C12-O13-H24 49°; O1-C2-C15-F16 117° | 1.90 |